# Heats of reaction (computed, isolated molecules, 298.15 K, from a machine-learned potential, ±3 kJ/mol)

reaction: type | ΔH (kJ/mol)
- C#CC1COC(S(C)(=O)=O)C1 + chlorine, ClCl ⇌ C#CC1(Cl)COC(S(C)(=O)=O)C1 + hydrogen chloride, Cl: chlorination of a saturated carbon | -113.7
- C#CC1COC(S(C)(=O)=O)C1 + hydrogen, [H][H] ⇌ C=CC1COC(S(C)(=O)=O)C1: hydrogenation of the C#C bond to C=C | -173.7
- C#CC1COC(S(C)(=O)=O)C1 + methane, C ⇌ acetylene, C#C + CC1COC(S(C)(=O)=O)C1: exchange of groups with methane | 22.7
- C#CC1COC(S(C)(=O)=O)C1 + chlorine, ClCl ⇌ C#CC1COC(S(C)(=O)=O)C1Cl + hydrogen chloride, Cl: chlorination of a saturated carbon | -112.2